**Calculated conformers (gas phase, atoms numbered as in the SMILES, hydrogens last, machine-learned potential, ±0.4 kJ/mol)**

O=C([C@@H]1CCCN1)[C@@H]([C@@H]1CCCCSC1)[N+](=O)[O-]

conformer: shape | energy above the lowest (kJ/mol)
- 1: O1-C2-C3-C4 -73°; O1-C2-C8-C9 4°; C2-C8-C9-C10 -162°; C2-C8-N16-O17 152° | 0.00
- 2: O1-C2-C3-C4 96°; O1-C2-C8-C9 101°; C2-C8-C9-C10 -52°; C2-C8-N16-O17 -86°; hydrogen bond N7-H···O1 2.18 Å | 2.95
- 3: O1-C2-C3-C4 94°; O1-C2-C8-C9 107°; C2-C8-C9-C10 -49°; C2-C8-N16-O17 94°; hydrogen bond N7-H···O1 2.20 Å | 3.51
- 4: O1-C2-C3-C4 117°; O1-C2-C8-C9 57°; C2-C8-C9-C10 -175°; C2-C8-N16-O17 115° | 4.47
- 5: O1-C2-C3-C4 104°; O1-C2-C8-C9 -31°; C2-C8-C9-C10 -63°; C2-C8-N16-O17 89°; hydrogen bond N7-H···O1 2.19 Å | 5.62

O=C([C@@H]1CCCN1)[C@@H]([C@H]1CCCCSC1)[N+](=O)[O-]

- 1: O1-C2-C3-C4 -67°; O1-C2-C8-C9 -4°; C2-C8-C9-C10 -64°; C2-C8-N16-O17 -26° | 0.00
- 2: O1-C2-C3-C4 -60°; O1-C2-C8-C9 1°; C2-C8-C9-C10 -74°; C2-C8-N16-O17 155° | 1.04
- 3: O1-C2-C3-C4 -40°; O1-C2-C8-C9 -9°; C2-C8-C9-C10 -71°; C2-C8-N16-O17 -29° | 3.42
- 4: O1-C2-C3-C4 1°; O1-C2-C8-C9 92°; C2-C8-C9-C10 -173°; C2-C8-N16-O17 101° | 6.64

O=C([C@@H]1CCCN1)[C@H]([C@@H]1CCCCSC1)[N+](=O)[O-]

- 1: O1-C2-C3-C4 98°; O1-C2-C8-C9 82°; C2-C8-C9-C10 88°; C2-C8-N16-O17 110° | 0.00
- 2: O1-C2-C3-C4 114°; O1-C2-C8-C9 29°; C2-C8-C9-C10 -171°; C2-C8-N16-O17 63°; hydrogen bond N7-H···O1 2.23 Å | 6.91
- 3: O1-C2-C3-C4 116°; O1-C2-C8-C9 120°; C2-C8-C9-C10 -48°; C2-C8-N16-O17 -90° | 7.18
- 4: O1-C2-C3-C4 18°; O1-C2-C8-C9 0°; C2-C8-C9-C10 -162°; C2-C8-N16-O17 50° | 8.07
- 5: O1-C2-C3-C4 20°; O1-C2-C8-C9 1°; C2-C8-C9-C10 -73°; C2-C8-N16-O17 22° | 8.99

O=C([C@@H]1CCCN1)[C@H]([C@H]1CCCCSC1)[N+](=O)[O-]

- 1: O1-C2-C3-C4 -43°; O1-C2-C8-C9 -14°; C2-C8-C9-C10 163°; C2-C8-N16-O17 -148° | 0.00
- 2: O1-C2-C3-C4 -95°; O1-C2-C8-C9 12°; C2-C8-C9-C10 67°; C2-C8-N16-O17 -149° | 0.96
- 3: O1-C2-C3-C4 -17°; O1-C2-C8-C9 4°; C2-C8-C9-C10 67°; C2-C8-N16-O17 74° | 2.05
- 4: O1-C2-C3-C4 -16°; O1-C2-C8-C9 43°; C2-C8-C9-C10 58°; C2-C8-N16-O17 -75° | 8.61
- 5: O1-C2-C3-C4 115°; O1-C2-C8-C9 69°; C2-C8-C9-C10 54°; C2-C8-N16-O17 102° | 10.64

O=C([C@@H]1CCCOC1)[C@@H]1CC[C@@]2(Cl)CCSC[C@@H]2C1

- 1: O1-C2-C3-C4 59°; O1-C2-C9-C10 11°; C2 on C3 equatorial; C2 on C9 equatorial; Cl13 on C12 axial; C14 on C12 equatorial; C17 on C18 equatorial; C11 on C12 equatorial; Cl13 on C12 axial; C19 on C18 equatorial | 0.00
- 2: O1-C2-C3-C4 64°; O1-C2-C9-C10 -122°; C2 on C3 equatorial; C2 on C9 equatorial; Cl13 on C12 axial; C14 on C12 equatorial; C17 on C18 equatorial; C11 on C12 equatorial; Cl13 on C12 axial; C19 on C18 equatorial | 1.21
- 3: O1-C2-C3-C4 13°; O1-C2-C9-C10 61°; C2 on C3 equatorial; C2 on C9 equatorial; Cl13 on C12 axial; C14 on C12 equatorial; C17 on C18 equatorial; C11 on C12 equatorial; Cl13 on C12 axial; C19 on C18 equatorial | 1.85
- 4: O1-C2-C3-C4 18°; O1-C2-C9-C10 -160°; C2 on C3 equatorial; C2 on C9 equatorial; Cl13 on C12 axial; C14 on C12 equatorial; C17 on C18 equatorial; C11 on C12 equatorial; Cl13 on C12 axial; C19 on C18 equatorial | 5.25
- 5: O1-C2-C3-C4 -126°; O1-C2-C9-C10 71°; C2 on C3 equatorial; C2 on C9 equatorial; Cl13 on C12 axial; C14 on C12 equatorial; C17 on C18 equatorial; C11 on C12 equatorial; Cl13 on C12 axial; C19 on C18 equatorial | 7.48

O=C([C@@H]1CCCOC1)[C@@H]1CC[C@]2(Cl)CCSC[C@H]2C1

- 1: O1-C2-C3-C4 96°; O1-C2-C9-C10 91° | 0.00
- 2: O1-C2-C3-C4 79°; O1-C2-C9-C10 106° | 1.80
- 3: O1-C2-C3-C4 29°; O1-C2-C9-C10 21° | 2.07
- 4: O1-C2-C3-C4 10°; O1-C2-C9-C10 67° | 2.74
- 5: O1-C2-C3-C4 -161°; O1-C2-C9-C10 19° | 8.98